Reaction enthalpies from bond strengths (calculated, isolated molecules, 298.15 K, bond dissociation enthalpies in kcal/mol, ±0.5 kcal/mol)

CC(=O)CC(=O)OCOC(C)=O + water, O -> methanol, CO + CC(=O)CC(=O)OCOC=O: ΔH 23.2 kcal/mol
  broken: C-C in CC(=O)CC(=O)OCOC(C)=O 95.5, O-H in water, O 118.6
  formed: C-O in methanol, CO 91.8, C-H in CC(=O)CC(=O)OCOC=O 99.1

CC(=O)CC(=O)OC[N+](=O)[O-] + hydrogen chloride, Cl -> acetyl chloride, CC(=O)Cl + CC(=O)OC[N+](=O)[O-]: ΔH -2.0 kcal/mol
  broken: C-C in CC(=O)CC(=O)OC[N+](=O)[O-] 78.0, Cl-H in hydrogen chloride, Cl 103.0
  formed: C-Cl in acetyl chloride, CC(=O)Cl 84.2, C-H in CC(=O)OC[N+](=O)[O-] 98.8

CC(=O)CCOC(=O)CCCl + methane, C -> CCCC(=O)OCCC(C)=O + hydrogen chloride, Cl: ΔH -3.6 kcal/mol
  broken: C-Cl in CC(=O)CCOC(=O)CCCl 84.5, C-H in methane, C 104.7
  formed: C-C in CCCC(=O)OCCC(C)=O 89.8, Cl-H in hydrogen chloride, Cl 103.0